Bonds broken and formed (computed, gas phase, 298.15 K, bond dissociation enthalpies in kcal/mol, ±0.6 kcal/mol):

CC(C)CC(=O)Nc1cccc(C=O)c1 + ammonia (N) → CC(C)N + CC(=O)Nc1cccc(C=O)c1
Broken: C-C in CC(C)CC(=O)Nc1cccc(C=O)c1 85.1, N-H in ammonia (N) 107.2
Formed: C-N in CC(C)N 85.9, C-H in CC(=O)Nc1cccc(C=O)c1 98.4
ΔH = 192.3 - 184.3 = 8.0 kcal/mol

CC(C)CC(=O)Nc1cccc(CO)c1 + hydrogen chloride (Cl) → CC(C)CCl + O=CNc1cccc(CO)c1
Broken: C-C in CC(C)CC(=O)Nc1cccc(CO)c1 88.1, Cl-H in hydrogen chloride (Cl) 103.0
Formed: C-Cl in CC(C)CCl 85.5, C-H in O=CNc1cccc(CO)c1 93.9
ΔH = 191.1 - 179.4 = 11.7 kcal/mol